**Computed enthalpies of isomers (isolated molecules, 298.15 K)**

C17H24S (±0.8 kcal/mol):

isomer,ΔH relative to the lowest isomer listed (kcal/mol)
C=C[C@H]1CSC[C@H]1C#C[C@@]12CCCC[C@H]1CCC2,55.9
c1ccc(CCC[C@H]2CCCCS[C@@H]3C[C@H]23)cc1,33.7
c1ccc(CC[C@H]2C[C@H]3CCCC[C@@H]3CS2)cc1,0.0

C20H25NO2S (±0.3 kcal/mol):

isomer,ΔH relative to the lowest isomer listed (kcal/mol)
CC(C)c1ccc(NC(=O)[C@H]2[C@H](CO)CC[C@H]2S)c2ccccc12,3.2
CC(C)c1ccc(NC(=O)[C@H]2[C@@H](CO)CC[C@@H]2S)c2ccccc12,2.8
CC(C)c1ccc(NC(=O)[C@H]2[C@@H](CO)CC[C@H]2S)c2ccccc12,2.4
CC(C)c1ccc(NC(=O)[C@H]2[C@H](CO)CC[C@@H]2S)c2ccccc12,0.0

C6H8O3 (±0.4 kcal/mol):

isomer,ΔH relative to the lowest isomer listed (kcal/mol)
O=CCC(=O)C[C@H]1CO1,36.2
C=COC(=O)C[C@H]1CO1,36.1
C=COC(=O)CC(C)=O,8.1
CC(=O)CC(=O)CC=O,6.7
C/C(O)=C/C(=O)CC=O,3.6
C=CCC(=O)OC(C)=O,0.0

C10H20N2O (±0.2 kcal/mol):

isomer,ΔH relative to the lowest isomer listed (kcal/mol)
CC(=O)N[C@H]1CCC[C@H](N(C)C)C1,0.4
CC(=O)N[C@H]1CCC[C@@H](N(C)C)C1,0.0

C14H16N4O (±0.3 kcal/mol):

isomer,ΔH relative to the lowest isomer listed (kcal/mol)
NNc1cccc(CCO)c1/C=C/c1ncccn1,0.0
NNc1cccc(CCO)c1/C=C\c1ncccn1,0.0

C14H15F3N4O (±0.3 kcal/mol):

isomer,ΔH relative to the lowest isomer listed (kcal/mol)
N#C[C@H]1CN[C@H]2NCO[C@H](Nc3ccc(C(F)(F)F)cc3)[C@@H]21,5.8
N#C[C@H]1CN[C@@H]2NCO[C@H](Nc3ccc(C(F)(F)F)cc3)[C@H]21,3.2
N#C[C@H]1CN[C@H]2NCO[C@H](Nc3ccc(C(F)(F)F)cc3)[C@H]21,0.8
N#C[C@H]1CN[C@H]2NCO[C@@H](Nc3ccc(C(F)(F)F)cc3)[C@H]21,0.0

C3H6N2O2S (±0.4 kcal/mol):

isomer,ΔH relative to the lowest isomer listed (kcal/mol)
CC(=[N+]=[N-])S(C)(=O)=O,68.4
NC(=O)C/C(S)=N/O,41.9
O=CNC(=S)NCO,11.0
COC(=O)NC(N)=S,0.0

C11H11NO4 (±0.3 kcal/mol):

isomer,ΔH relative to the lowest isomer listed (kcal/mol)
O=C(Oc1ccccc1)[C@H]1O[C@H]2CON[C@@H]21,40.0
O=C(Oc1ccccc1)[C@H]1O[C@@H]2CON[C@H]21,39.9
O=C(Oc1ccccc1)[C@H]1O[C@H]2CON[C@H]21,0.5
O=C(Oc1ccccc1)[C@H]1O[C@@H]2CON[C@@H]21,0.0